**Computed conformers (isolated molecules, atoms numbered as in the SMILES, hydrogens last, machine-learned potential, ±0.1 kcal/mol)**

COc1ccc(/C=C/[C@@H]2C[C@H]2C(N)=O)cc1:

conformer: shape | ΔE (kcal/mol)
1: C1-O2-C3-C4 0°; C5-C6-C7-C8 -17°; C7-C8-C9-C10 -152°; C10-C11-C12-N13 -153°; C11-C12-N13-H28 -173° | 0.00
2: C1-O2-C3-C4 0°; C5-C6-C7-C8 177°; C7-C8-C9-C10 -21°; C10-C11-C12-N13 -149°; C11-C12-N13-H28 7° | 0.64
3: C1-O2-C3-C4 0°; C5-C6-C7-C8 -177°; C7-C8-C9-C10 -18°; C10-C11-C12-N13 -148°; C11-C12-N13-H28 -6° | 0.68
4: C1-O2-C3-C4 1°; C5-C6-C7-C8 1°; C7-C8-C9-C10 -21°; C10-C11-C12-N13 -149°; C11-C12-N13-H28 175° | 0.87
5: C1-O2-C3-C4 -180°; C5-C6-C7-C8 10°; C7-C8-C9-C10 93°; C10-C11-C12-N13 -146°; C11-C12-N13-H28 175° | 1.22

COc1ccc(/C=C\[C@@H]2C[C@@H]2C(N)=O)cc1:

1: C1-O2-C3-C4 1°; C5-C6-C7-C8 -40°; C7-C8-C9-C10 -161°; C10-C11-C12-N13 164°; C11-C12-N13-H28 11° | 0.00
2: C1-O2-C3-C4 179°; C5-C6-C7-C8 38°; C7-C8-C9-C10 130°; C10-C11-C12-N13 165°; C11-C12-N13-H28 168° | 0.20
3: C1-O2-C3-C4 0°; C5-C6-C7-C8 37°; C7-C8-C9-C10 131°; C10-C11-C12-N13 167°; C11-C12-N13-H28 28° | 0.35

COc1ccc(/C=C\[C@@H]2C[C@H]2C(N)=O)cc1:

1: C1-O2-C3-C4 179°; C5-C6-C7-C8 36°; C7-C8-C9-C10 116°; C10-C11-C12-N13 -151°; C11-C12-N13-H28 -20° | 0.00
2: C1-O2-C3-C4 2°; C5-C6-C7-C8 37°; C7-C8-C9-C10 119°; C10-C11-C12-N13 -147°; C11-C12-N13-H28 -19° | 0.05
3: C1-O2-C3-C4 -179°; C5-C6-C7-C8 150°; C7-C8-C9-C10 -171°; C10-C11-C12-N13 -151°; C11-C12-N13-H28 174° | 0.09

COc1ccc(/C=C/[C@@H]2C[C@H]2CCO)cc1:

1: C1-O2-C3-C4 1°; C5-C6-C7-C8 176°; C7-C8-C9-C10 -146°; C10-C11-C12-C13 -88°; C11-C12-C13-O14 64° | 0.00
2: C1-O2-C3-C4 0°; C5-C6-C7-C8 2°; C7-C8-C9-C10 90°; C10-C11-C12-C13 157°; C11-C12-C13-O14 -63° | 0.87
3: C1-O2-C3-C4 179°; C5-C6-C7-C8 11°; C7-C8-C9-C10 92°; C10-C11-C12-C13 -87°; C11-C12-C13-O14 63° | 1.27
4: C1-O2-C3-C4 179°; C5-C6-C7-C8 -163°; C7-C8-C9-C10 93°; C10-C11-C12-C13 -75°; C11-C12-C13-O14 -61° | 1.97
5: C1-O2-C3-C4 0°; C5-C6-C7-C8 11°; C7-C8-C9-C10 -17°; C10-C11-C12-C13 -82°; C11-C12-C13-O14 -177° | 2.26

COc1ccc(/C=C\[C@@H]2C[C@@H]2CCO)cc1:

1: C1-O2-C3-C4 -1°; C5-C6-C7-C8 143°; C7-C8-C9-C10 -161°; C10-C11-C12-C13 -156°; C11-C12-C13-O14 78° | 0.00
2: C1-O2-C3-C4 0°; C5-C6-C7-C8 43°; C7-C8-C9-C10 -143°; C10-C11-C12-C13 -157°; C11-C12-C13-O14 73° | 0.31
3: C1-O2-C3-C4 0°; C5-C6-C7-C8 -36°; C7-C8-C9-C10 -165°; C10-C11-C12-C13 -149°; C11-C12-C13-O14 -62° | 0.50
4: C1-O2-C3-C4 0°; C5-C6-C7-C8 -33°; C7-C8-C9-C10 -172°; C10-C11-C12-C13 90°; C11-C12-C13-O14 62° | 0.94
5: C1-O2-C3-C4 -1°; C5-C6-C7-C8 147°; C7-C8-C9-C10 -170°; C10-C11-C12-C13 85°; C11-C12-C13-O14 177° | 1.15

COc1ccc(/C=C\[C@@H]2C[C@H]2CCO)cc1:

1: C1-O2-C3-C4 0°; C5-C6-C7-C8 147°; C7-C8-C9-C10 -165°; C10-C11-C12-C13 -88°; C11-C12-C13-O14 63° | 0.00
2: C1-O2-C3-C4 0°; C5-C6-C7-C8 -41°; C7-C8-C9-C10 -152°; C10-C11-C12-C13 144°; C11-C12-C13-O14 56° | 0.30
3: C1-O2-C3-C4 1°; C5-C6-C7-C8 -41°; C7-C8-C9-C10 -151°; C10-C11-C12-C13 156°; C11-C12-C13-O14 -180° | 0.62
4: C1-O2-C3-C4 180°; C5-C6-C7-C8 -147°; C7-C8-C9-C10 117°; C10-C11-C12-C13 -83°; C11-C12-C13-O14 -179° | 1.35
5: C1-O2-C3-C4 178°; C5-C6-C7-C8 -110°; C7-C8-C9-C10 103°; C10-C11-C12-C13 157°; C11-C12-C13-O14 -68° | 1.63